## Geometry, computed (gas phase, Å, at the energy minimum)

24
C8H9BrN4O2
C 0.839 -2.323 -0.906
H -1.395 -0.823 2.318
H -0.651 -0.206 -1.496
O -0.275 -2.611 -1.253
C 1.343 -0.880 -0.862
H 0.846 -1.031 2.453
C -0.858 -0.699 1.381
N -1.862 2.289 -0.240
C 0.321 0.217 -1.257
C 1.314 -0.328 0.618
C 0.410 0.843 0.161
O -3.113 2.938 -0.301
N 0.518 -1.163 1.506
C -1.883 1.414 0.690
H -2.773 1.213 1.279
H -1.364 -1.269 0.596
H 0.650 0.867 -2.061
N 3.632 -0.766 -2.108
C 2.624 -0.802 -1.542
H -2.989 3.549 -1.029
N -0.740 0.720 1.022
Br 3.004 0.089 1.423
H 0.833 1.841 0.195
H 1.569 -3.080 -0.587

Structure: N#C[C@]1(C=O)C[C@H]2N(/C=N/O)CN[C@]21Br

27
C12H9N5O
H 2.138 -0.970 0.420
H -1.479 -0.544 -0.405
C 0.451 0.203 0.133
C 0.672 -2.252 -0.027
N 1.460 -4.591 -0.047
C -3.315 3.114 -0.529
C -1.442 1.620 -0.203
H -3.434 0.991 -0.745
C 3.471 -4.383 0.427
H 2.250 1.280 0.672
N 1.154 -1.007 0.192
N 0.705 2.587 0.409
N 2.576 -5.318 0.146
H 0.580 -5.017 -0.282
N 2.992 -3.113 0.425
O -0.473 -2.556 -0.315
H -4.356 3.277 -0.770
C -2.805 1.842 -0.517
C -2.487 4.220 -0.229
H -2.903 5.217 -0.242
C -1.164 4.032 0.079
C -0.879 0.323 -0.181
C 1.719 -3.291 0.121
H 4.496 -4.630 0.638
H -0.509 4.859 0.313
C -0.617 2.729 0.098
C 1.197 1.378 0.421

Structure: O=C(Nc1cnc2ccccc2c1)c1ncn[nH]1

13
C4H7ClO
H 0.567 -2.252 0.050
H -1.244 -0.589 -0.485
H -0.989 0.188 1.056
O 1.749 0.151 -0.367
C 0.087 -1.663 0.823
C 0.588 0.496 -0.347
Cl -1.218 -2.664 1.522
C -0.484 -0.378 0.270
H -0.369 2.400 -0.162
C 0.129 1.806 -0.929
H 0.805 -1.473 1.614
H -0.599 1.627 -1.720
H 0.979 2.351 -1.326

Structure: CC(=O)CCCl

23
C6H13N3O
N 1.505 -0.268 1.226
O -1.654 1.792 -0.397
N 1.195 -1.066 -1.103
C 0.674 0.711 0.533
C -2.511 2.277 1.787
H -3.363 1.599 1.765
H -2.135 2.344 2.805
H 1.145 1.385 -0.170
C 0.243 -0.847 -2.186
N -0.333 1.289 1.356
H 0.738 -1.031 -3.138
H -2.855 3.254 1.459
C -1.479 1.775 0.810
H -0.115 0.179 -2.155
H -0.626 -1.517 -2.113
C 1.650 -2.448 -1.082
H 2.446 -0.213 0.851
H -0.237 -1.295 0.495
H 2.147 -2.678 -2.022
C 0.610 -0.706 0.144
H 0.819 -3.155 -0.947
H -0.222 1.211 2.350
H 2.360 -2.591 -0.269

Structure: CC(=O)N[C@H]1N[C@@H]1N(C)C

45
C15H22N4O4
H -2.200 -1.296 0.940
C -1.329 -3.215 1.307
C -1.361 -1.234 -1.820
O -0.149 0.112 0.595
C -0.534 -3.989 2.341
H 2.011 6.174 -3.015
C -0.072 -1.262 0.975
H -1.359 -0.758 -2.799
H 3.647 6.663 -2.483
N -1.527 -1.326 2.954
C 0.861 2.039 -0.312
H -2.949 -1.182 4.475
C 1.804 4.003 -1.215
H -0.000 -3.400 -2.677
C -2.868 -1.577 3.465
H 0.724 -1.374 1.710
H 0.533 -1.919 -3.494
H -1.023 -3.954 3.313
C 1.997 2.716 -0.729
H -1.324 -0.337 3.034
O 4.090 4.328 -1.654
H 2.978 2.269 -0.678
C 0.174 -2.219 -0.212
H 1.195 -2.600 -0.172
O -0.733 -3.314 0.013
H -3.657 -1.131 2.848
C 2.710 6.206 -2.181
N 0.594 4.564 -1.282
C 1.015 0.644 0.222
H -2.328 -3.643 1.213
H -1.407 4.262 -0.911
C 0.558 -2.465 -2.552
C 2.982 4.817 -1.689
H -3.046 -2.651 3.512
H 0.468 -3.579 2.460
H -2.041 -2.092 -1.849
C -1.392 -1.704 1.563
C -0.424 3.815 -0.857
N -0.359 2.577 -0.373
H -0.449 -5.026 2.021
H -1.727 -0.508 -1.098
H 2.230 6.791 -1.398
H 1.595 -2.703 -2.322
O 2.086 0.100 0.308
N 0.007 -1.621 -1.500

Structure: CN[C@H]1[C@H](OC(=O)c2cc(C(C)=O)ncn2)[C@H](N(C)C)O[C@H]1C

45
C15H22N4O4
N -1.266 -0.621 -2.556
H 3.054 -3.191 2.711
H -0.003 0.292 3.314
H -7.244 -0.590 -3.763
O -6.101 -0.333 -1.533
H 0.298 1.851 0.964
N -3.353 -0.714 -3.704
C 2.516 -2.744 1.878
H -5.838 0.160 -4.574
H 1.581 3.499 2.558
H 0.876 1.282 4.483
C 1.182 1.233 1.165
H 2.656 -3.383 1.005
H 3.036 -0.846 2.425
C -6.169 -0.631 -3.904
N 1.639 1.371 2.545
C -1.924 -0.434 -1.410
C 0.973 -0.247 0.861
C 3.141 0.569 0.174
N 3.069 -1.430 1.598
C -3.988 -0.528 -2.545
H 2.338 -1.393 -0.339
C 3.755 0.587 -1.203
O 0.170 -0.392 -0.327
H 3.135 2.777 2.106
H 2.597 2.729 3.793
H -1.498 -0.900 -4.579
H -0.224 2.043 3.316
C 2.273 2.668 2.756
H 1.446 -2.744 2.124
H 4.513 -0.193 -1.277
H -3.830 -0.228 -0.411
H 0.510 -0.803 1.670
C -3.308 -0.378 -1.343
H 4.225 1.549 -1.399
C -2.021 -0.750 -3.644
C -5.496 -0.484 -2.572
H 3.908 0.730 0.937
O -1.672 -0.078 0.927
C -1.139 -0.277 -0.138
H -5.875 -1.572 -4.367
O 2.171 1.621 0.250
C 2.390 -0.730 0.526
C 0.511 1.239 3.459
H 2.988 0.411 -1.956

Structure: CN[C@H]1[C@H](OC(=O)c2cc(C(C)=O)ncn2)[C@@H](N(C)C)O[C@@H]1C